Geometry, computed (gas phase, Å, at the energy minimum):

15
C6H5F2NO
C -0.5371 -1.2149 0.0964
C -1.3348 -0.2399 0.6640
C 1.3855 1.8982 -0.4401
H -1.8146 -2.9193 0.5119
C -0.8524 -2.6357 0.0497
F 1.7465 2.5440 0.7056
O -0.1359 -3.4767 -0.4500
H 1.4459 -1.0423 -0.9202
C 0.6231 -0.5668 -0.4159
H 2.2867 1.5793 -0.9574
F 0.7519 2.8330 -1.2046
H -1.0532 1.8408 0.8334
C 0.4859 0.7658 -0.1419
H -2.2891 -0.3189 1.1543
N -0.7085 0.9533 0.5148
SMILES: O=Cc1c[nH]c(C(F)F)c1